Calculated isomers (isolated molecules, 298.15 K):

**C13H13F3S (±0.3 kcal/mol)**

| isomer | enthalpy above the lowest of these (kcal/mol) |
| --- | --- |
| C=C[C@@H](S/C=C/C)c1ccc(C(F)(F)F)cc1 | 0.0 |
| C=C[C@@H](S/C=C\C)c1ccc(C(F)(F)F)cc1 | 0.1 |

**C6H9NO2 (±0.19 kcal/mol)**

| isomer | enthalpy above the lowest of these (kcal/mol) |
| --- | --- |
| COCO/C=C\CC#N | 0.0 |
| COCO/C=C/CC#N | 0.9 |

**C8H12O3S (±0.5 kcal/mol)**

| isomer | enthalpy above the lowest of these (kcal/mol) |
| --- | --- |
| C=C[C@@H](CO)S/C=C\CC(=O)O | 0.0 |
| C=C[C@@H](S/C=C/CCO)C(=O)O | 0.0 |
| C=C[C@@H](CC(=O)O)S/C=C\CO | 0.7 |
| C=C[C@@H](CC(=O)O)S/C=C/OC | 6.8 |
| C=C[C@@H](CO)S/C=C\C(=O)OC | 8.0 |
| C=C[C@@H](OC)S/C=C\CC(=O)O | 8.0 |
| C=C[C@@H](COC)S/C=C/C(=O)O | 8.3 |
| C=C(/C=C/S(C)(=O)=O)CC(C)=O | 11.0 |
| C=C[C@@H](S/C=C\COC)C(=O)O | 13.9 |
| C=C[C@@H](OC(C)=O)S/C=C/OC | 14.3 |
| C=C[C@@H](OC)S/C=C\OC(C)=O | 16.0 |
| C=C(CO/C=C\OC(C)=O)SC | 17.0 |

**C6H10FNO3 (±0.5 kcal/mol)**

| isomer | enthalpy above the lowest of these (kcal/mol) |
| --- | --- |
| CC(=O)OCC(=O)NCCF | 0.0 |
| CO/C(CCC(=O)O)=N/CF | 12.8 |
| COC(=O)[C@@H]1CN(F)CCO1 | 66.8 |

**C7H11NO (±0.19 kcal/mol)**

| isomer | enthalpy above the lowest of these (kcal/mol) |
| --- | --- |
| CC#C/C(CCO)=N\C | 0.0 |
| CC#C/C(CCO)=N/C | 6.4 |

**C6H13BrOSi (±0.19 kcal/mol)**

| isomer | enthalpy above the lowest of these (kcal/mol) |
| --- | --- |
| C[Si](C)(C)CO/C=C/Br | 0.0 |
| C[Si](C)(C)CO/C=C\Br | 0.3 |

**C10H7F3O3 (±0.7 kcal/mol)**

| isomer | enthalpy above the lowest of these (kcal/mol) |
| --- | --- |
| O=C(O)c1cccc(C(=O)CC(F)(F)F)c1 | 0.0 |
| O=C(O)CC(=O)c1ccc(C(F)(F)F)cc1 | 3.9 |
| O=C(O)CC(=O)c1cccc(C(F)(F)F)c1 | 3.9 |
| O=C(O)C(=O)Cc1ccc(C(F)(F)F)cc1 | 8.0 |
| O=Cc1cccc(C(=O)OCC(F)(F)F)c1 | 14.2 |
| O=CCOC(=O)c1cccc(C(F)(F)F)c1 | 18.6 |
| O=C(Cc1ccccc1)C(=O)OC(F)(F)F | 19.5 |
| O=C(CC(=O)C(F)(F)F)Oc1ccccc1 | 24.2 |
| C=C/C=C(/C(=O)OC(F)(F)F)c1ccco1 | 47.3 |
| C=C/C=C(\OC(F)(F)F)C(=O)c1ccco1 | 61.6 |

**C7H14N4O3 (±0.6 kcal/mol)**

| isomer | enthalpy above the lowest of these (kcal/mol) |
| --- | --- |
| CC(=O)NCNC(=O)NCNC(C)=O | 0.0 |
| NC[C@@H](CC(N)=O)C(=O)NCC(N)=O | 2.9 |
| CC(=O)NCNC(=O)[C@@H](N)NC(C)=O | 6.2 |
| NC(=O)COC(=O)[C@@H]1CNCC1(N)N | 27.4 |
| CC(C)(CCO)Oc1noc(NN)n1 | 94.1 |
| C[C@@]1(/C=N/O)CN(/C=N/O)C[C@@H]1NO | 158.2 |